# Geometry and vibrations, calculated (gas phase, Å, at the energy minimum)

## O=C(Nc1ccccc1)[C@H]1OCS[C@@H]1C(=O)NC(F)F, C12H12F2N2O3S

32
O=C(Nc1ccccc1)[C@H]1OCS[C@@H]1C(=O)NC(F)F C12H12F2N2O3S
H 0.7461 2.0921 0.9506
N -0.6775 -0.3310 -1.1273
C 2.6396 0.1213 3.8191
C -4.0905 -1.5994 -0.3862
H 1.0347 0.2573 2.4790
O 3.7516 1.7464 1.8547
H 3.5968 0.6160 3.9390
H -5.5897 -2.1138 -1.8350
H -4.1455 -1.5387 -3.7688
C -2.4873 -0.9606 -2.5510
H 3.6966 1.0714 -1.4459
N 1.9502 0.6384 2.7080
H -4.7118 -1.8476 0.4624
H 2.1343 -0.3700 0.1191
C -1.9968 -0.8118 -1.2531
C 1.6932 1.7085 0.5744
H 2.7985 1.9151 -2.7484
C -2.7993 -1.1324 -0.1597
O 1.6865 0.6377 -1.6153
O -0.3423 -0.2889 1.1425
S 2.3740 2.9019 -0.5883
H -0.1956 -0.0927 -1.9810
C -3.7759 -1.4274 -2.7597
F 1.8900 0.2700 4.9346
C 0.0358 -0.1128 -0.0097
F 2.8406 -1.2161 3.6823
C 1.4475 0.4022 -0.2456
C 2.7569 1.5495 -1.7279
C -4.5854 -1.7498 -1.6751
H -2.4177 -1.0182 0.8403
C 2.5981 1.3937 1.7663
H -1.8558 -0.7102 -3.3942

Frequencies (harmonic, cm-1): 21, 25, 31, 44, 53, 60, 81, 103, 114, 165, 198, 232, 256, 271, 286, 301, 358, 412, 451, 481, 490, 520, 522, 530, 594, 604, 621, 625, 674, 705, 711, 728, 755, 763, 769, 790, 848, 852, 879, 925, 968, 976, 988, 999, 1008, 1017, 1029, 1045, 1054, 1093, 1110, 1128, 1132, 1175, 1178, 1201, 1204, 1228, 1245, 1259, 1280, 1312, 1321, 1343, 1357, 1360, 1381, 1394, 1415, 1484, 1507, 1535, 1579, 1599, 1650, 1654, 1724, 1784, 3015, 3046, 3095, 3158, 3171, 3174, 3190, 3200, 3213, 3253, 3442, 3588
Zero-point energy: 6.516 eV
Entropy at 298.15 K (vibrations below 60 cm^-1 counted as 60): 584.9 J/(mol K)
Rotational constants (GHz): 0.448, 0.171, 0.131

## O=C(Nc1ccccc1)[C@H]1c2ccccc2C[C@H]2NCC[C@H]21, C19H20N2O

42
O=C(Nc1ccccc1)[C@H]1c2ccccc2C[C@H]2NCC[C@H]21 C19H20N2O
H 1.0612 3.5109 1.3130
C -1.8953 5.0906 -0.6173
C -0.8178 -2.3288 -3.0691
H 3.4725 -3.2145 0.4835
C 0.1621 5.3309 0.5908
H -0.9746 -2.8077 -4.0254
C 0.7955 -1.4677 1.5493
O 1.2642 1.3061 1.3048
H -1.3185 -4.0825 -1.9293
H -0.9414 6.9787 -0.2359
H -2.7249 5.5197 -1.1610
C -1.0161 -3.0439 -1.8907
C -0.1872 -0.5571 0.7986
H 2.8672 -0.7605 1.5186
C -0.1899 -0.3910 -1.7788
H 0.8093 -1.1555 2.5939
C -1.8326 3.7171 -0.4405
H 0.9445 5.9560 0.9971
C -0.4121 -1.0942 -0.5985
H 2.9630 -3.1350 2.1698
C 2.6555 -2.9272 1.1423
C -0.8953 5.9081 -0.1006
H -1.1050 -4.2307 0.4896
N -0.7903 1.7437 0.4116
C 0.2389 3.9542 0.7787
H 1.3229 -3.7016 -0.1586
H -0.2213 -0.4523 -3.9225
H 2.2241 -1.1946 -0.0611
C -0.9325 -3.1665 0.6502
H 0.1543 0.6343 -1.7485
N 1.4572 -3.7164 0.8481
H -2.6117 3.0831 -0.8458
H -1.7795 -2.7829 1.2256
H -1.5929 1.2836 0.0153
C 0.3506 -2.9679 1.4581
C 0.2017 0.9142 0.8647
C -0.7690 3.1409 0.2592
H -1.1487 -0.6275 1.3245
C -0.3983 -1.0064 -3.0116
H 0.1999 -3.3558 2.4671
C -0.8189 -2.4361 -0.6563
C 2.2289 -1.4677 0.9969

Frequencies (harmonic, cm-1): 20, 30, 50, 62, 79, 81, 141, 156, 194, 202, 225, 260, 304, 334, 349, 371, 408, 413, 434, 479, 503, 510, 516, 555, 563, 592, 624, 639, 660, 671, 703, 717, 756, 766, 769, 772, 819, 838, 840, 846, 865, 871, 879, 900, 919, 931, 953, 968, 984, 986, 1002, 1005, 1008, 1017, 1025, 1050, 1058, 1058, 1100, 1108, 1111, 1126, 1136, 1173, 1178, 1181, 1196, 1199, 1216, 1221, 1238, 1246, 1258, 1268, 1293, 1316, 1317, 1328, 1333, 1341, 1346, 1354, 1360, 1377, 1379, 1385, 1472, 1482, 1485, 1494, 1497, 1511, 1522, 1534, 1568, 1626, 1645, 1653, 1654, 1758, 2981, 3026, 3035, 3043, 3045, 3070, 3094, 3111, 3136, 3164, 3173, 3180, 3188, 3192, 3196, 3205, 3211, 3256, 3473, 3612
Zero-point energy: 9.677 eV
Entropy at 298.15 K (vibrations below 60 cm^-1 counted as 60): 563.8 J/(mol K)
Rotational constants (GHz): 0.560, 0.171, 0.144